# Bond lengths and angles, calculated (gas phase, atoms numbered as in the SMILES, hydrogens last)

## C#CCC[C@](N)(O)C(=O)O

bond	length (Å)
C1#C2	1.205
C2-C3	1.461
C3-C4	1.528
C4-C5	1.532
C5-N6	1.445
C5-O7	1.406
C5-C8	1.537
C8=O9	1.203
C8-O10	1.330

angle	value (degrees)
C1-C2-C3	178.3
C2-C3-C4	110.9
C3-C4-C5	113.5
C4-C5-N6	108.1
C4-C5-O7	110.8
C4-C5-C8	109.4
N6-C5-O7	112.3
N6-C5-C8	107.9
O7-C5-C8	108.2
C5-C8-O9	121.8
C5-C8-O10	114.8
O9-C8-O10	123.4

## CC(=O)OCOC(=O)/C=C/CCl

bond	length (Å)
C1-C2	1.496
C2=O3	1.199
C2-O4	1.363
O4-C5	1.409
C5-O6	1.414
O6-C7	1.358
C7=O8	1.202
C7-C9	1.478
C9=C10	1.333
C10-C11	1.485
C11-Cl12	1.791

angle	value (degrees)
C1-C2-O3	126.3
C1-C2-O4	110.3
O3-C2-O4	123.4
C2-O4-C5	115.4
O4-C5-O6	110.3
C5-O6-C7	115.5
O6-C7-O8	124.0
O6-C7-C9	110.0
O8-C7-C9	126.0
C7-C9-C10	120.2
C9-C10-C11	123.0
C10-C11-Cl12	110.0